Geometry and vibrations (computed, gas phase, Å, at the energy minimum)

C[C@H](Br)CN(C)C, C5H12BrN

Vibrational wavenumbers, cm⁻¹: 45, 104, 149, 229, 244, 258, 263, 295, 360, 403, 456, 464, 659, 870, 909, 939, 1030, 1063, 1072, 1116, 1124, 1152, 1195, 1206, 1267, 1307, 1318, 1365, 1410, 1416, 1444, 1471, 1488, 1494, 1497, 1499, 1507, 1510, 1518, 2942, 2944, 2949, 3046, 3073, 3080, 3086, 3111, 3126, 3129, 3131, 3141
Zero-point energy: 105.6 kcal/mol
Entropy at 298.15 K (vibrations below 60 cm^-1 counted as 60): 396.6 J/(mol K)
Rotational constants (GHz): 3.690, 0.740, 0.703

19
C5H12BrN
H 2.3473 0.7483 -1.1918
Br -0.1876 -0.8265 3.2245
H 0.7013 1.0432 1.1482
H -2.7431 -0.3112 1.7381
H -2.1873 0.2949 0.1622
H -1.8067 1.1859 1.6377
H 1.2152 -1.5056 -1.3809
H 1.1470 1.3857 -2.3330
H -0.5496 -1.5511 -1.1886
C -1.9313 0.1896 1.2160
H -0.7727 -1.6148 0.9814
C 0.2853 -0.9284 -1.5031
H 1.3332 2.1360 -0.7441
C 0.5420 0.0784 0.6640
H 1.4469 -0.5273 0.8292
H 0.1549 -0.7068 -2.5605
C -0.6459 -0.5948 1.3336
N 0.3088 0.3152 -0.7526
C 1.3423 1.1890 -1.2803

C[C@H](C#N)CC(F)(F)F, C5H6F3N

Vibrational wavenumbers, cm⁻¹: 28, 99, 129, 183, 230, 278, 296, 371, 399, 502, 539, 553, 582, 673, 840, 857, 898, 953, 1059, 1088, 1152, 1189, 1213, 1286, 1308, 1340, 1366, 1422, 1435, 1484, 1509, 1513, 2295, 3060, 3073, 3083, 3137, 3140, 3161
Zero-point energy: 68.2 kcal/mol
Entropy at 298.15 K (vibrations below 60 cm^-1 counted as 60): 391.9 J/(mol K)
Rotational constants (GHz): 3.109, 0.931, 0.839

15
C5H6F3N
H 1.5975 1.0125 0.3169
C -0.3163 0.0976 0.7338
H -1.3604 -1.3484 -0.4930
N -0.9310 2.1653 2.2276
H -1.9700 0.3025 -0.6484
F 0.5830 -1.1242 -1.9160
H 0.0875 -0.6691 1.3963
H -2.3434 -0.6434 0.7935
C -0.6585 1.2481 1.5788
H 0.4062 1.2531 -0.9587
F 1.7815 -1.6028 -0.1920
C -1.5777 -0.4341 0.0507
C 1.4105 -0.6028 -1.0022
F 2.5015 -0.1900 -1.6525
C 0.7896 0.5356 -0.2348

C[C@H](C#N)CC(N)=O, C5H8N2O

Vibrational wavenumbers, cm⁻¹: 43, 80, 134, 195, 206, 226, 284, 339, 407, 506, 536, 562, 615, 651, 843, 873, 912, 963, 1067, 1111, 1114, 1157, 1244, 1277, 1341, 1356, 1416, 1432, 1472, 1505, 1514, 1631, 1770, 2291, 3049, 3052, 3084, 3100, 3134, 3148, 3608, 3748
Zero-point energy: 81.5 kcal/mol
Entropy at 298.15 K (vibrations below 60 cm^-1 counted as 60): 390.1 J/(mol K)
Rotational constants (GHz): 4.374, 1.111, 1.012

16
C5H8N2O
C 0.1489 0.9832 1.1681
H -2.0291 -0.9231 -1.6734
H 1.7281 0.5515 -0.1750
H -0.4206 0.9634 -1.4197
N 1.2109 -1.1691 -3.0553
H 0.2997 1.4161 3.1496
C -0.1329 -0.0400 -1.1059
O -0.6901 1.8201 0.8994
N 0.6053 0.7859 2.4309
C -1.3910 -0.8500 -0.7962
C 0.7799 0.0936 0.1126
H 1.3430 0.1386 2.6286
H -1.1260 -1.8586 -0.4810
C 0.6150 -0.6597 -2.2050
H -1.9487 -0.3607 -0.0013
H 1.0076 -0.8912 0.5237

C[C@H](C#N)CC1CC1, C7H11N

Vibrational wavenumbers, cm⁻¹: 60, 94, 130, 201, 216, 260, 318, 364, 427, 544, 586, 772, 792, 813, 845, 907, 938, 948, 1006, 1044, 1057, 1078, 1116, 1145, 1163, 1174, 1205, 1231, 1269, 1301, 1357, 1372, 1418, 1435, 1474, 1488, 1504, 1509, 1521, 2289, 3029, 3049, 3053, 3079, 3130, 3138, 3140, 3147, 3166, 3229, 3242
Zero-point energy: 104.0 kcal/mol
Entropy at 298.15 K (vibrations below 60 cm^-1 counted as 60): 383.8 J/(mol K)
Rotational constants (GHz): 3.406, 1.250, 1.030

19
C7H11N
H -0.5867 -1.2682 -0.2866
C 1.0607 0.9580 1.6596
C 0.8789 -0.3001 0.9252
H -2.0971 -0.3308 -1.9966
H 0.2708 1.5886 -2.5689
H 0.3101 -1.4737 2.6498
C -0.1323 0.7020 -2.1054
C -1.6203 0.6321 -1.8862
N 1.1818 1.9461 2.2485
C 1.0649 -1.4897 1.8653
H 0.3765 -0.2168 -2.3612
H 2.0461 -1.4751 2.3342
H 1.6467 -0.3229 0.1488
H -1.2698 -0.3072 1.0172
H -0.6791 1.8034 -0.2756
C -0.6982 0.8161 -0.7182
C -0.4956 -0.3184 0.2463
H 0.9600 -2.4169 1.3045
H -2.2174 1.4735 -2.2006

CC(C)C(=O)N=[N+]=[N-], C4H7N3O

Vibrational wavenumbers, cm⁻¹: 42, 90, 140, 212, 236, 245, 305, 330, 450, 511, 586, 669, 738, 873, 919, 940, 983, 1077, 1123, 1156, 1214, 1223, 1334, 1386, 1409, 1427, 1496, 1496, 1509, 1521, 1771, 2210, 3042, 3050, 3058, 3121, 3130, 3134, 3135
Zero-point energy: 73.3 kcal/mol
Entropy at 298.15 K (vibrations below 60 cm^-1 counted as 60): 380.7 J/(mol K)
Rotational constants (GHz): 4.867, 1.240, 1.077

15
C4H7N3O
N 1.1505 0.6928 -1.5297
H -0.5043 -2.3754 0.3426
H -0.4314 -0.9122 2.4184
O -0.4208 1.8633 -0.2884
H 0.1115 0.7667 2.3085
N 1.1480 1.6774 -2.2991
C 0.2435 0.8694 -0.4373
C -0.5136 -1.4783 -0.2739
H -1.4508 0.3076 1.6443
H 1.2601 -0.6516 0.5936
C 0.2210 -0.3478 0.4518
H -1.5521 -1.1998 -0.4533
N 1.2078 2.5216 -3.0374
H -0.0448 -1.7093 -1.2280
C -0.4244 -0.0244 1.7880

CC(C)[C@H](C)CBr, C6H13Br

Vibrational wavenumbers, cm⁻¹: 58, 93, 159, 202, 212, 238, 315, 357, 391, 408, 445, 534, 629, 782, 870, 905, 932, 971, 978, 988, 1072, 1082, 1135, 1195, 1210, 1235, 1268, 1306, 1341, 1364, 1391, 1406, 1416, 1423, 1481, 1493, 1502, 1508, 1511, 1515, 1531, 2976, 3025, 3027, 3038, 3041, 3098, 3103, 3105, 3111, 3118, 3123, 3137, 3171
Zero-point energy: 112.8 kcal/mol
Entropy at 298.15 K (vibrations below 60 cm^-1 counted as 60): 396.9 J/(mol K)
Rotational constants (GHz): 2.789, 0.961, 0.833

20
C6H13Br
C -0.6558 0.3311 -0.2030
H 0.8664 -1.1446 -0.4527
H -1.5839 -1.4572 -0.9928
H 2.6923 0.1259 0.7232
H -0.9095 1.0915 0.5492
H -2.0956 -1.0571 0.6487
H 0.2620 1.9006 -1.4108
C -0.4888 1.1228 -1.4895
H 2.0795 0.9805 -0.6832
H 1.3842 -1.4441 1.9761
H 0.1644 -0.2376 2.3779
Br 0.0829 0.0191 -2.9990
H 1.5810 1.4748 0.9412
H -0.3097 -1.7685 1.6382
C 0.4514 -0.9914 1.6410
C 1.8124 0.6154 0.3072
H -2.7089 -0.1294 -0.7134
C -1.8288 -0.6369 -0.3179
H -1.4309 1.5591 -1.8074
C 0.6354 -0.3540 0.2670